Bond lengths and angles of C#CCC[C@H](N)Cl (computed, isolated molecules, atoms numbered as in the SMILES, hydrogens last)

{"bond": "C1#C2", "length_angstrom": 1.205}
{"bond": "C2-C3", "length_angstrom": 1.462}
{"bond": "C3-C4", "length_angstrom": 1.528}
{"bond": "C4-C5", "length_angstrom": 1.513}
{"bond": "C5-N6", "length_angstrom": 1.414}
{"bond": "C5-Cl7", "length_angstrom": 1.852}

{"angle": "C1-C2-C3", "value_degrees": 178.1}
{"angle": "C2-C3-C4", "value_degrees": 112.1}
{"angle": "C3-C4-C5", "value_degrees": 114.0}
{"angle": "C4-C5-N6", "value_degrees": 111.3}
{"angle": "C4-C5-Cl7", "value_degrees": 108.2}
{"angle": "N6-C5-Cl7", "value_degrees": 112.7}